Bond dissociation enthalpy by substituent, calculated (gas phase, 298.15 K, machine-learned potential, ±0.4 kcal/mol)

substituent	molecule	product	bond dissociation enthalpy (kcal/mol)
vinyl	C=CCOCC#N	[CH2]C=C + N#CC[O]	73.7
ethynyl	C#CCOCC#N	C#C[CH2] + N#CC[O]	74.8
formyl	N#CCOCC=O	N#CC[O] + [CH2]C=O	78.9
acetyl	CC(=O)COCC#N	[CH2]C(C)=O + N#CC[O]	80.9
trifluoromethyl	N#CCOCC(F)(F)F	N#CC[O] + [CH2]C(F)(F)F	86.5
nitro	N#CCOC[N+](=O)[O-]	N#CC[O] + [CH2][N+](=O)[O-]	87.3
chloro	N#CCOCCl	N#CC[O] + [CH2]Cl	87.8
bromo	N#CCOCBr	N#CC[O] + [CH2]Br	88.4
benzyl	N#CCOCCc1ccccc1	N#CC[O] + [CH2]Cc1ccccc1	89.3
acetoxy	CC(=O)OCOCC#N	[CH2]OC(C)=O + N#CC[O]	91.7
hydroxy	N#CCOCO	N#CC[O] + [CH2]O	91.9
fluoro	N#CCOCF	N#CC[O] + [CH2]F	95.5

substituent	molecule	product	bond dissociation enthalpy (kcal/mol)
aminomethyl	CCc1cccc(CN)n1	CCc1cc[c]c(CN)n1 + [H]	113.1
benzyl	CCc1cccc(Cc2ccccc2)n1	CCc1cc[c]c(Cc2ccccc2)n1 + [H]	113.2
amino	CCc1cccc(N)n1	CCc1cc[c]c(N)n1 + [H]	113.2
cyclopropyl	CCc1cccc(C2CC2)n1	CCc1cc[c]c(C2CC2)n1 + [H]	113.3
methylthio	CCc1cccc(SC)n1	CCc1cc[c]c(SC)n1 + [H]	113.9
trifluoromethyl	CCc1cccc(C(F)(F)F)n1	CCc1cc[c]c(C(F)(F)F)n1 + [H]	114.7
acetoxy	CCc1cccc(OC(C)=O)n1	CCc1cc[c]c(OC(C)=O)n1 + [H]	114.9
methoxy	CCc1cccc(OC)n1	CCc1cc[c]c(OC)n1 + [H]	114.9
hydroxy	CCc1cccc(O)n1	CCc1cc[c]c(O)n1 + [H]	115.1
acetyl	CCc1cccc(C(C)=O)n1	CCc1cc[c]c(C(C)=O)n1 + [H]	115.3
nitro	CCc1cccc([N+](=O)[O-])n1	CCc1cc[c]c([N+](=O)[O-])n1 + [H]	115.5
carboxy	CCc1cccc(C(=O)O)n1	CCc1cc[c]c(C(=O)O)n1 + [H]	116.1

substituent	molecule	product	bond dissociation enthalpy (kcal/mol)
bromo	CCCBr	[CH3] + [CH2]CBr	87.8
mercapto	CCCS	[CH3] + [CH2]CS	88.8
H	CCC	[CH3] + [CH2]C	89.0
isopropyl	CCCC(C)C	[CH3] + [CH2]CC(C)C	89.2
methyl	CCCC	[CH3] + [CH2]CC	89.4
cyclopropyl	CCCC1CC1	[CH3] + [CH2]CC1CC1	89.4
hydroxy	CCCO	[CH3] + [CH2]CO	89.7
phenyl	CCCc1ccccc1	[CH3] + [CH2]Cc1ccccc1	90.0
acetamido	CCCNC(C)=O	[CH3] + [CH2]CNC(C)=O	90.3
methoxy	CCCOC	[CH3] + [CH2]COC	90.3
ethynyl	C#CCCC	C#CC[CH2] + [CH3]	90.6
nitro	CCC[N+](=O)[O-]	[CH3] + [CH2]C[N+](=O)[O-]	91.4